Computed reaction enthalpies from bond strengths (isolated molecules, 298.15 K, bond dissociation enthalpies in kJ/mol, machine-learned potential, ±1.9 kJ/mol)

C=C(C#CC)C1CC1 + O -> OC1CC1 + C=CC#CC; broken C-C in C=C(C#CC)C1CC1 418, O-H in O 496; formed C-O in OC1CC1 430, C-H in C=CC#CC 420; ΔH 914 - 850 = 64 kJ/mol

CNS(=O)(=O)CO + O -> O=S(=O)(O)CO + CN; broken S-N in CNS(=O)(=O)CO 312, O-H in O 496; formed S-O in O=S(=O)(O)CO 373, N-H in CN 416; ΔH 808 - 789 = 19 kJ/mol

C=CCC(O)Cl + N -> C=CCC(N)(O)Cl + [H][H]; broken C-H in C=CCC(O)Cl 404, N-H in N 449; formed C-N in C=CCC(N)(O)Cl 377, H-H in [H][H] 435; ΔH 853 - 812 = 41 kJ/mol

OCCC=CC1CO1 + [H][H] -> C1CO1 + C=CCCO; broken C-C in OCCC=CC1CO1 451, H-H in [H][H] 435; formed C-H in C1CO1 435, C-H in C=CCCO 466; ΔH 886 - 901 = -15 kJ/mol

OCC1CCCO1 + CCl -> CC1(CO)CCCO1 + Cl; broken C-H in OCC1CCCO1 393, C-Cl in CCl 350; formed C-C in CC1(CO)CCCO1 363, H-Cl in Cl 431; ΔH 743 - 794 = -51 kJ/mol